## Electron affinities of radicals (computed, gas phase, 298.15 K, ±0.02 eV)

radical: anion, electron affinity (eV)
- C=COCC[NH]: C=COCC[NH-], 0.969
- CN([CH]C(N)=O)C1CCCCNC1: CN([CH-]C(N)=O)C1CCCCNC1, 1.412
- [O]Nc1nccs1: [O-]Nc1nccs1, 1.529
- COC(=O)[CH]OC(=O)O: COC(=O)[CH-]OC(=O)O, 1.910
- O[N]c1nccs1: O[N-]c1nccs1, 1.948
- CSCC=N[CH]C(C)=O: CSCC=N[CH-]C(C)=O, 2.057
- [CH2]C(=O)CN=CCSC: [CH2-]C(=O)CN=CCSC, 2.256
- [CH2]S(=O)(=O)c1ccccc1N(C)C: [CH2-]S(=O)(=O)c1ccccc1N(C)C, 2.260
- CC1CCC(N)C([S])O1: CC1CCC(N)C([S-])O1, 2.506
- [S]c1nc(C2CC2)co1: [S-]c1nc(C2CC2)co1, 2.538
- C#C[CH]C(=O)N=[N+]=[N-]: C#C[CH-]C(=O)N=[N+]=[N-], 2.561
- CC(C[CH]S(C)(=O)=O)OS(=O)(=O)O: CC(C[CH-]S(C)(=O)=O)OS(=O)(=O)O, 2.788
- CN(CC([NH])=O)C1CCCCNC1: CN(CC([NH-])=O)C1CCCCNC1, 2.899
- [C]#CCC=CCOC: [C-]#CCC=CCOC, 3.025
- [C]#CCC(=O)N=[N+]=[N-]: [C-]#CCC(=O)N=[N+]=[N-], 3.330
- COC(=O)COC([O])=O: COC(=O)COC(=O)[O-], 3.960
- CC(CCS(C)(=O)=O)OS([O])(=O)=O: CC(CCS(C)(=O)=O)OS(=O)(=O)[O-], 5.328